Reaction enthalpies from bond strengths (computed, gas phase, 298.15 K, bond dissociation enthalpies in kcal/mol, ±0.5 kcal/mol):

O=Cc1ccc(F)o1 + BrBr → Fc1ccc(Br)o1 + O=CBr: ΔH -0.2 kcal/mol
  broken: C-C in O=Cc1ccc(F)o1 107.7, Br-Br in BrBr 46.0
  formed: C-Br in Fc1ccc(Br)o1 86.2, C-Br in O=CBr 67.7